# Conformers (calculated, gas phase, atoms numbered as in the SMILES, hydrogens last, machine-learned potential, ±0.1 kcal/mol)

## C=C[C@@H](OC/C=C/C#N)c1ccc(OC)cc1

conformer: shape, energy above the lowest (kcal/mol)
1: C1-C2-C3-O4 -1°; C2-C3-O4-C5 -171°; C3-O4-C5-C6 -178°; O4-C5-C6-C7 2°; C2-C3-C10-C11 -65°, 0.00
2: C1-C2-C3-O4 0°; C2-C3-O4-C5 -165°; C3-O4-C5-C6 84°; O4-C5-C6-C7 6°; C2-C3-C10-C11 -67°, 0.20
3: C1-C2-C3-O4 122°; C2-C3-O4-C5 -66°; C3-O4-C5-C6 -175°; O4-C5-C6-C7 2°; C2-C3-C10-C11 -84°, 0.73
4: C1-C2-C3-O4 7°; C2-C3-O4-C5 79°; C3-O4-C5-C6 -165°; O4-C5-C6-C7 3°; C2-C3-C10-C11 -26°, 1.53
5: C1-C2-C3-O4 7°; C2-C3-O4-C5 79°; C3-O4-C5-C6 -165°; O4-C5-C6-C7 3°; C2-C3-C10-C11 155°, 1.58

## C=C[C@@H](OC/C=C\C#N)c1ccc(OC)cc1

1: C1-C2-C3-O4 -4°; C2-C3-O4-C5 -176°; C3-O4-C5-C6 -89°; O4-C5-C6-C7 137°; C2-C3-C10-C11 128°, 0.00
2: C1-C2-C3-O4 -1°; C2-C3-O4-C5 -168°; C3-O4-C5-C6 77°; O4-C5-C6-C7 -128°; C2-C3-C10-C11 -56°, 0.32
3: C1-C2-C3-O4 -1°; C2-C3-O4-C5 -166°; C3-O4-C5-C6 80°; O4-C5-C6-C7 -123°; C2-C3-C10-C11 -58°, 0.88
4: C1-C2-C3-O4 -3°; C2-C3-O4-C5 -172°; C3-O4-C5-C6 177°; O4-C5-C6-C7 146°; C2-C3-C10-C11 120°, 1.26
5: C1-C2-C3-O4 122°; C2-C3-O4-C5 -171°; C3-O4-C5-C6 -177°; O4-C5-C6-C7 -135°; C2-C3-C10-C11 -71°, 1.61